Calculated bond dissociation enthalpy by substituent (gas phase, 298.15 K, from a machine-learned potential, ±0.5 kcal/mol)

| substituent | molecule | product | bond dissociation enthalpy (kcal/mol) |
| --- | --- | --- | --- |
| methyl | CCC([SiH3])CC=O | CCC([SiH3])[CH]C=O + [H] | 86.6 |
| cyclopropyl | O=CCC([SiH3])CC1CC1 | O=C[CH]C([SiH3])CC1CC1 + [H] | 86.8 |
| H | CC([SiH3])CC=O | CC([SiH3])[CH]C=O + [H] | 87.4 |
| benzyl | O=CCC([SiH3])CCc1ccccc1 | O=C[CH]C([SiH3])CCc1ccccc1 + [H] | 87.6 |
| 4-pyridyl | O=CCC([SiH3])Cc1ccncc1 | O=C[CH]C([SiH3])Cc1ccncc1 + [H] | 88.1 |
| 4-nitrophenyl | O=CCC([SiH3])Cc1ccc([N+](=O)[O-])cc1 | O=C[CH]C([SiH3])Cc1ccc([N+](=O)[O-])cc1 + [H] | 88.1 |
| cyano | N#CCC([SiH3])CC=O | N#CCC([SiH3])[CH]C=O + [H] | 89.3 |

| substituent | molecule | product | bond dissociation enthalpy (kcal/mol) |
| --- | --- | --- | --- |
| acetamido | CSCNC(=O)C(N)NC(C)=O | CS[CH]NC(=O)C(N)NC(C)=O + [H] | 90.3 |
| acetyl | CSCNC(=O)C(N)C(C)=O | CS[CH]NC(=O)C(N)C(C)=O + [H] | 91.0 |
| carboxy | CSCNC(=O)C(N)C(=O)O | CS[CH]NC(=O)C(N)C(=O)O + [H] | 91.0 |
| formyl | CSCNC(=O)C(N)C=O | CS[CH]NC(=O)C(N)C=O + [H] | 91.1 |
| H | CSCNC(=O)CN | CS[CH]NC(=O)CN + [H] | 91.2 |
| ethyl | CCC(N)C(=O)NCSC | CCC(N)C(=O)N[CH]SC + [H] | 91.3 |
| mercapto | CSCNC(=O)C(N)S | CS[CH]NC(=O)C(N)S + [H] | 91.3 |
| carbamoyl | CSCNC(=O)C(N)C(N)=O | CS[CH]NC(=O)C(N)C(N)=O + [H] | 91.4 |
| cyano | CSCNC(=O)C(N)C#N | CS[CH]NC(=O)C(N)C#N + [H] | 91.5 |
| benzyl | CSCNC(=O)C(N)Cc1ccccc1 | CS[CH]NC(=O)C(N)Cc1ccccc1 + [H] | 91.6 |
| methyl | CSCNC(=O)C(C)N | CS[CH]NC(=O)C(C)N + [H] | 91.7 |
| methoxycarbonyl | COC(=O)C(N)C(=O)NCSC | COC(=O)C(N)C(=O)N[CH]SC + [H] | 91.7 |
| vinyl | C=CC(N)C(=O)NCSC | C=CC(N)C(=O)N[CH]SC + [H] | 91.8 |
| ethynyl | C#CC(N)C(=O)NCSC | C#CC(N)C(=O)N[CH]SC + [H] | 91.9 |
| methoxy | COC(N)C(=O)NCSC | COC(N)C(=O)N[CH]SC + [H] | 92.5 |
| chloro | CSCNC(=O)C(N)Cl | CS[CH]NC(=O)C(N)Cl + [H] | 92.6 |
| aminomethyl | CSCNC(=O)C(N)CN | CS[CH]NC(=O)C(N)CN + [H] | 92.9 |
| acetoxy | CSCNC(=O)C(N)OC(C)=O | CS[CH]NC(=O)C(N)OC(C)=O + [H] | 93.1 |
| isopropyl | CSCNC(=O)C(N)C(C)C | CS[CH]NC(=O)C(N)C(C)C + [H] | 93.5 |
| bromo | CSCNC(=O)C(N)Br | CS[CH]NC(=O)C(N)Br + [H] | 94.6 |

| substituent | molecule | product | bond dissociation enthalpy (kcal/mol) |
| --- | --- | --- | --- |
| benzyl | CC(C)c1cccc(CCCc2ccccc2)c1 | CC(C)c1c[c]cc(CCCc2ccccc2)c1 + [H] | 112.2 |
| hydroxymethyl | CC(C)c1cccc(CCCO)c1 | CC(C)c1c[c]cc(CCCO)c1 + [H] | 112.2 |
| isopropyl | CC(C)CCc1cccc(C(C)C)c1 | CC(C)CCc1c[c]cc(C(C)C)c1 + [H] | 112.2 |
| cyclopropyl | CC(C)c1cccc(CCC2CC2)c1 | CC(C)c1c[c]cc(CCC2CC2)c1 + [H] | 112.2 |
| H | CCc1cccc(C(C)C)c1 | CCc1c[c]cc(C(C)C)c1 + [H] | 112.2 |
| formyl | CC(C)c1cccc(CCC=O)c1 | CC(C)c1c[c]cc(CCC=O)c1 + [H] | 112.3 |
| amino | CC(C)c1cccc(CCN)c1 | CC(C)c1c[c]cc(CCN)c1 + [H] | 112.3 |
| vinyl | C=CCCc1cccc(C(C)C)c1 | C=CCCc1c[c]cc(C(C)C)c1 + [H] | 112.3 |
| dimethylamino | CC(C)c1cccc(CCN(C)C)c1 | CC(C)c1c[c]cc(CCN(C)C)c1 + [H] | 112.3 |
| carboxy | CC(C)c1cccc(CCC(=O)O)c1 | CC(C)c1c[c]cc(CCC(=O)O)c1 + [H] | 112.3 |
| acetoxy | CC(=O)OCCc1cccc(C(C)C)c1 | CC(=O)OCCc1c[c]cc(C(C)C)c1 + [H] | 112.4 |
| methoxy | COCCc1cccc(C(C)C)c1 | COCCc1c[c]cc(C(C)C)c1 + [H] | 112.4 |
| hydroxy | CC(C)c1cccc(CCO)c1 | CC(C)c1c[c]cc(CCO)c1 + [H] | 112.4 |
| mercapto | CC(C)c1cccc(CCS)c1 | CC(C)c1c[c]cc(CCS)c1 + [H] | 112.4 |
| fluoro | CC(C)c1cccc(CCF)c1 | CC(C)c1c[c]cc(CCF)c1 + [H] | 112.5 |
| cyano | CC(C)c1cccc(CCC#N)c1 | CC(C)c1c[c]cc(CCC#N)c1 + [H] | 112.5 |
| chloro | CC(C)c1cccc(CCCl)c1 | CC(C)c1c[c]cc(CCCl)c1 + [H] | 112.5 |
| methylsulfonyl | CC(C)c1cccc(CCS(C)(=O)=O)c1 | CC(C)c1c[c]cc(CCS(C)(=O)=O)c1 + [H] | 112.5 |
| bromo | CC(C)c1cccc(CCBr)c1 | CC(C)c1c[c]cc(CCBr)c1 + [H] | 112.5 |
| nitro | CC(C)c1cccc(CC[N+](=O)[O-])c1 | CC(C)c1c[c]cc(CC[N+](=O)[O-])c1 + [H] | 112.5 |